Calculated positions (Å), relaxed positions (Å), forces (eV/Å, ±0.009) and work on the way back, half of force times distance (eV), distorted molecules. Atoms in the order of the SMILES, hydrogens last

## C=CO[C@H](C#N)/C=C\CC#N

| atom | x (Å) | y (Å) | z (Å) | x0 (Å) | y0 (Å) | z0 (Å) | Fx (eV/Å) | Fy (eV/Å) | Fz (eV/Å) | work (eV) |
| --- | --- | --- | --- | --- | --- | --- | --- | --- | --- | --- |
| C1 | -0.910 | 2.514 | 1.198 | -1.004 | 2.609 | 1.210 | -0.587 | 1.165 | -1.240 | 0.075 |
| C2 | -0.382 | 1.580 | 2.052 | -0.570 | 1.746 | 2.125 | -5.593 | 12.001 | 6.141 | 1.746 |
| O3 | -0.013 | 0.430 | 1.978 | -0.076 | 0.489 | 1.919 | 2.163 | -5.716 | 0.030 | -0.238 |
| C4 | -0.009 | 0.090 | 0.691 | 0.015 | 0.071 | 0.576 | 2.535 | -2.995 | -5.701 | 0.387 |
| C5 | -1.300 | -0.218 | 0.060 | -1.327 | -0.197 | 0.007 | 14.858 | 6.319 | 9.619 | -0.389 |
| N6 | -2.143 | -0.563 | -0.448 | -2.339 | -0.466 | -0.481 | -15.378 | -6.127 | -9.237 | 1.362 |
| C7 | 0.818 | -1.204 | 0.611 | 0.847 | -1.186 | 0.564 | 1.272 | 0.224 | 2.297 | -0.034 |
| C8 | 1.135 | -1.971 | -0.421 | 1.098 | -1.951 | -0.497 | -2.850 | 2.170 | -2.821 | 0.182 |
| C9 | 0.553 | -1.722 | -1.893 | 0.587 | -1.725 | -1.901 | 0.527 | -1.578 | -0.721 | 0.014 |
| C10 | 0.747 | -0.324 | -2.310 | 0.753 | -0.339 | -2.341 | -4.327 | -32.955 | 10.217 | 0.076 |
| N11 | 0.855 | 0.613 | -2.605 | 0.888 | 0.772 | -2.635 | 3.877 | 32.567 | -10.117 | 2.805 |
| H12 | -1.318 | 3.613 | 1.529 | -1.355 | 3.571 | 1.548 | 1.322 | -3.259 | -0.384 | 0.040 |
| H13 | -1.051 | 2.344 | 0.073 | -1.038 | 2.406 | 0.151 | 0.437 | 0.265 | 1.766 | 0.080 |
| H14 | -0.628 | 1.956 | 3.264 | -0.564 | 1.969 | 3.182 | 1.307 | -1.222 | -3.394 | 0.173 |
| H15 | 0.537 | 0.798 | -0.083 | 0.480 | 0.853 | -0.032 | -1.036 | -0.532 | 2.018 | 0.066 |
| H16 | 1.316 | -1.368 | 1.629 | 1.252 | -1.450 | 1.531 | -0.838 | -0.188 | -1.578 | 0.112 |
| H17 | 1.621 | -2.862 | -0.368 | 1.707 | -2.832 | -0.353 | 1.651 | -2.076 | 0.635 | 0.045 |
| H18 | 1.120 | -2.359 | -2.723 | 1.120 | -2.367 | -2.600 | -0.943 | 1.148 | 2.055 | 0.122 |
| H19 | -0.544 | -2.051 | -2.010 | -0.474 | -1.975 | -1.971 | 1.600 | 0.787 | 0.415 | 0.094 |

Sum of the work: 6.718 eV. Energy above the relaxed shape: 6.232 eV

## C=CC[C@@H]1C=C[C@H]([SiH3])C=C1

| atom | x (Å) | y (Å) | z (Å) | x0 (Å) | y0 (Å) | z0 (Å) | Fx (eV/Å) | Fy (eV/Å) | Fz (eV/Å) | work (eV) |
| --- | --- | --- | --- | --- | --- | --- | --- | --- | --- | --- |
| C1 | -2.728 | -1.239 | -1.851 | -2.725 | -1.234 | -1.834 | 0.337 | 0.829 | 1.991 | 0.020 |
| C2 | -2.658 | -0.825 | -0.550 | -2.650 | -0.838 | -0.564 | 0.416 | -0.658 | -2.441 | 0.023 |
| C3 | -1.735 | 0.231 | -0.075 | -1.758 | 0.251 | -0.061 | -1.393 | 1.176 | 1.399 | 0.038 |
| C4 | -0.775 | -0.224 | 1.033 | -0.775 | -0.239 | 1.026 | 0.686 | -0.531 | -0.379 | 0.005 |
| C5 | -0.056 | 0.952 | 1.629 | -0.047 | 0.921 | 1.636 | 1.352 | -0.139 | 0.128 | 0.009 |
| C6 | 1.282 | 1.171 | 1.479 | 1.255 | 1.156 | 1.460 | -1.748 | -1.425 | -0.971 | 0.044 |
| C7 | 2.159 | 0.264 | 0.613 | 2.136 | 0.277 | 0.627 | 0.210 | 1.002 | 1.034 | 0.011 |
| Si8 | 2.584 | 1.144 | -0.996 | 2.561 | 1.172 | -0.981 | -1.160 | 0.543 | -0.034 | 0.021 |
| C9 | 1.536 | -1.035 | 0.334 | 1.484 | -1.032 | 0.306 | -2.115 | -0.076 | 0.050 | 0.054 |
| C10 | 0.214 | -1.257 | 0.497 | 0.180 | -1.260 | 0.480 | -0.054 | -0.068 | 0.073 | 0.000 |
| H11 | -3.386 | -2.027 | -2.126 | -3.390 | -2.028 | -2.138 | -0.419 | -0.423 | -0.255 | 0.003 |
| H12 | -2.114 | -0.787 | -2.614 | -2.125 | -0.763 | -2.601 | 0.063 | 0.046 | -0.064 | 0.000 |
| H13 | -3.272 | -1.319 | 0.172 | -3.265 | -1.336 | 0.180 | -0.329 | -0.187 | 0.444 | 0.002 |
| H14 | -1.178 | 0.680 | -0.866 | -1.187 | 0.683 | -0.886 | 0.385 | 0.233 | -0.727 | 0.006 |
| H15 | -2.387 | 1.057 | 0.374 | -2.367 | 1.051 | 0.372 | 0.831 | -0.819 | -0.486 | 0.011 |
| H16 | -1.398 | -0.714 | 1.786 | -1.384 | -0.715 | 1.804 | 0.062 | 0.062 | 0.190 | 0.002 |
| H17 | -0.649 | 1.601 | 2.264 | -0.633 | 1.608 | 2.236 | 0.096 | 0.140 | -0.082 | 0.002 |
| H18 | 1.721 | 2.025 | 1.919 | 1.710 | 2.027 | 1.917 | 0.501 | 0.756 | 0.427 | -0.002 |
| H19 | 3.102 | 0.109 | 1.159 | 3.088 | 0.107 | 1.140 | 0.009 | 0.072 | -0.211 | 0.002 |
| H20 | 3.234 | 2.422 | -0.688 | 3.234 | 2.454 | -0.683 | 0.163 | 0.173 | 0.011 | 0.003 |
| H21 | 3.447 | 0.328 | -1.809 | 3.462 | 0.338 | -1.803 | 0.467 | -0.410 | -0.394 | 0.000 |
| H22 | 1.310 | 1.444 | -1.775 | 1.316 | 1.434 | -1.728 | 0.604 | -0.215 | 0.427 | 0.013 |
| H23 | 2.098 | -1.809 | -0.117 | 2.113 | -1.812 | -0.105 | 0.746 | -0.616 | -0.253 | 0.005 |
| H24 | -0.212 | -2.235 | 0.221 | -0.232 | -2.222 | 0.202 | 0.290 | 0.539 | 0.124 | -0.001 |

Sum of the work: 0.270 eV. Energy above the relaxed shape: 0.277 eV

## COCc1ccc(C=O)[nH]1

| atom | x (Å) | y (Å) | z (Å) | x0 (Å) | y0 (Å) | z0 (Å) | Fx (eV/Å) | Fy (eV/Å) | Fz (eV/Å) | work (eV) |
| --- | --- | --- | --- | --- | --- | --- | --- | --- | --- | --- |
| C1 | -1.321 | 1.167 | 2.044 | -1.321 | 1.167 | 2.044 | 0.033 | -0.009 | 0.017 | 0.000 |
| O2 | 0.052 | 1.464 | 1.877 | 0.052 | 1.464 | 1.877 | 0.013 | 0.041 | 0.066 | 0.000 |
| C3 | 0.833 | 0.301 | 1.699 | 0.833 | 0.301 | 1.699 | -0.037 | 0.207 | -0.043 | 0.000 |
| C4 | 0.583 | -0.343 | 0.374 | 0.583 | -0.343 | 0.374 | 0.336 | 1.803 | 1.628 | 0.000 |
| C5 | 0.459 | -1.672 | 0.009 | 0.459 | -1.672 | 0.009 | 1.396 | 0.978 | 8.771 | 0.000 |
| C6 | 0.290 | -1.446 | -1.201 | 0.247 | -1.707 | -1.387 | -2.559 | -17.711 | -11.129 | 3.401 |
| C7 | 0.239 | -0.396 | -1.831 | 0.239 | -0.396 | -1.831 | 0.052 | 9.119 | -2.432 | 0.000 |
| C8 | 0.027 | 0.160 | -3.148 | 0.027 | 0.160 | -3.148 | -0.069 | -0.365 | -0.306 | 0.000 |
| O9 | 0.027 | 1.356 | -3.377 | 0.027 | 1.356 | -3.377 | 0.032 | -0.182 | 0.211 | 0.000 |
| N10 | 0.454 | 0.411 | -0.747 | 0.454 | 0.411 | -0.747 | 0.335 | 3.063 | 1.294 | 0.000 |
| H11 | -1.478 | 0.559 | 2.940 | -1.478 | 0.559 | 2.940 | -0.005 | -0.004 | -0.004 | 0.000 |
| H12 | -1.838 | 2.114 | 2.156 | -1.838 | 2.114 | 2.156 | -0.010 | 0.003 | 0.001 | 0.000 |
| H13 | -1.725 | 0.633 | 1.180 | -1.725 | 0.633 | 1.180 | -0.006 | 0.000 | -0.012 | 0.000 |
| H14 | 1.869 | 0.628 | 1.778 | 1.869 | 0.628 | 1.778 | 0.011 | -0.006 | 0.011 | 0.000 |
| H15 | 0.642 | -0.429 | 2.492 | 0.642 | -0.429 | 2.492 | -0.010 | -0.020 | 0.008 | 0.000 |
| H16 | 0.516 | -2.511 | 0.681 | 0.516 | -2.511 | 0.681 | -0.073 | -0.108 | -0.462 | 0.000 |
| H17 | 0.104 | -2.577 | -2.004 | 0.104 | -2.577 | -2.004 | 0.498 | 3.086 | 2.112 | 0.000 |
| H18 | -0.141 | -0.576 | -3.949 | -0.141 | -0.576 | -3.949 | 0.013 | 0.006 | 0.037 | 0.000 |
| H19 | 0.452 | 1.418 | -0.785 | 0.452 | 1.418 | -0.785 | 0.050 | 0.096 | 0.230 | 0.000 |

Sum of the work: 3.401 eV. Energy above the relaxed shape: 3.673 eV